Bond dissociation enthalpies, calculated (isolated molecules, 298.15 K, ±0.5 kcal/mol):

C=COC(=O)CC(=C)C

| bond | radicals formed | bond dissociation enthalpy (kcal/mol) |
| --- | --- | --- |
| C-H | [CH]=COC(=O)CC(=C)C + hydrogen atom, [H] | 114.1 |
| C-H | C=[C]OC(=O)CC(=C)C + hydrogen atom, [H] | 112.8 |
| C-H | [CH]=C(C)CC(=O)OC=C + hydrogen atom, [H] | 112.3 |
| C-C | C=[C]CC(=O)OC=C + methyl radical, [CH3] | 101.1 |
| C-O | vinyl radical, [CH]=C + C=C(C)CC([O])=O | 100.5 |
| C-C | [CH2]C(=O)OC=C + C=[C]C | 94.1 |
| C-H | [CH2]C(=C)CC(=O)OC=C + hydrogen atom, [H] | 89.2 |
| C-H | C=COC(=O)[CH]C(=C)C + hydrogen atom, [H] | 83.0 |
| C-C | C=CO[C]=O + [CH2]C(=C)C | 80.1 |
| C-O | C=C[O] + C=C(C)C[C]=O | 75.7 |

C=COC(=O)CC(=O)OC

| bond | radicals formed | bond dissociation enthalpy (kcal/mol) |
| --- | --- | --- |
| C-H | [CH]=COC(=O)CC(=O)OC + hydrogen atom, [H] | 114.2 |
| C-H | C=[C]OC(=O)CC(=O)OC + hydrogen atom, [H] | 113.4 |
| C-O | vinyl radical, [CH]=C + COC(=O)CC([O])=O | 101.6 |
| C-O | C=COC(=O)C[C]=O + methoxy radical, C[O] | 100.6 |
| C-H | [CH2]OC(=O)CC(=O)OC=C + hydrogen atom, [H] | 100.0 |
| C-H | C=COC(=O)[CH]C(=O)OC + hydrogen atom, [H] | 96.3 |
| C-O | C=COC(=O)CC([O])=O + methyl radical, [CH3] | 89.3 |
| C-C | C=CO[C]=O + [CH2]C(=O)OC | 87.1 |
| C-C | [CH2]C(=O)OC=C + CO[C]=O | 86.8 |
| C-O | C=C[O] + COC(=O)C[C]=O | 76.0 |